Conformers (calculated, isolated molecules, atoms numbered as in the SMILES, hydrogens last, ±0.1 kcal/mol)

CC(=O)N[C@@H]1CC[C@@H](C(N)=O)CC1:

| conformer | shape | energy above the lowest (kcal/mol) |
| --- | --- | --- |
| 1 | C1-C2-N4-C5 177°; C2-N4-C5-C6 -77°; C7-C8-C9-N10 -101°; C8-C9-N10-H24 4°; N4 on C5 equatorial; C9 on C8 equatorial | 0.00 |
| 2 | C1-C2-N4-C5 -180°; C2-N4-C5-C6 -78°; C7-C8-C9-N10 8°; C8-C9-N10-H24 -179°; N4 on C5 equatorial; C9 on C8 equatorial | 0.34 |
| 3 | C1-C2-N4-C5 179°; C2-N4-C5-C6 63°; C7-C8-C9-N10 -118°; C8-C9-N10-H24 -177°; N4 on C5 equatorial; C9 on C8 equatorial | 0.87 |
| 4 | C1-C2-N4-C5 -177°; C2-N4-C5-C6 -74°; C7-C8-C9-N10 -53°; C8-C9-N10-H24 -173°; N4 on C5 axial; C9 on C8 axial | 1.30 |
| 5 | C1-C2-N4-C5 174°; C2-N4-C5-C6 -162°; C7-C8-C9-N10 174°; C8-C9-N10-H24 7°; N4 on C5 axial; C9 on C8 axial | 1.31 |

CC(=O)N[C@@H]1CC[C@H](C2CCC2)CC1:

| conformer | shape | energy above the lowest (kcal/mol) |
| --- | --- | --- |
| 1 | C1-C2-N4-C5 -178°; C2-N4-C5-C6 -80°; C7-C8-C9-C10 171°; N4 on C5 axial; C9 on C8 equatorial | 0.00 |
| 2 | C1-C2-N4-C5 -177°; C2-N4-C5-C6 -79°; C7-C8-C9-C10 169°; N4 on C5 axial; C9 on C8 equatorial | 1.32 |
| 3 | C1-C2-N4-C5 180°; C2-N4-C5-C6 -158°; C7-C8-C9-C10 51°; N4 on C5 axial; C9 on C8 equatorial | 1.58 |
| 4 | C1-C2-N4-C5 177°; C2-N4-C5-C6 -77°; C7-C8-C9-C10 -67°; N4 on C5 axial; C9 on C8 equatorial | 1.59 |
| 5 | C1-C2-N4-C5 -177°; C2-N4-C5-C6 -162°; C7-C8-C9-C10 51°; N4 on C5 axial; C9 on C8 equatorial | 2.26 |

CC(=O)N[C@@H]1CC[C@H](CCO)CC1:

| conformer | shape | energy above the lowest (kcal/mol) |
| --- | --- | --- |
| 1 | C1-C2-N4-C5 -178°; C2-N4-C5-C6 -79°; C7-C8-C9-C10 63°; C8-C9-C10-O11 174°; C9-C10-O11-H28 176°; N4 on C5 axial; C9 on C8 equatorial | 0.00 |
| 2 | C1-C2-N4-C5 -179°; C2-N4-C5-C6 -78°; C7-C8-C9-C10 173°; C8-C9-C10-O11 -172°; C9-C10-O11-H28 -60°; N4 on C5 axial; C9 on C8 equatorial | 0.32 |
| 3 | C1-C2-N4-C5 -177°; C2-N4-C5-C6 -79°; C7-C8-C9-C10 170°; C8-C9-C10-O11 76°; C9-C10-O11-H28 176°; N4 on C5 axial; C9 on C8 equatorial | 0.32 |
| 4 | C1-C2-N4-C5 12°; C2-N4-C5-C6 -154°; C7-C8-C9-C10 -83°; C8-C9-C10-O11 59°; C9-C10-O11-H28 179°; N4 on C5 axial; C9 on C8 equatorial | 2.83 |
| 5 | C1-C2-N4-C5 -10°; C2-N4-C5-C6 -85°; C7-C8-C9-C10 78°; C8-C9-C10-O11 -68°; C9-C10-O11-H28 -176°; N4 on C5 axial; C9 on C8 equatorial | 3.11 |

CC(=O)N[C@@H]1CC[C@@H](CCO)CC1:

| conformer | shape | energy above the lowest (kcal/mol) |
| --- | --- | --- |
| 1 | C1-C2-N4-C5 177°; C2-N4-C5-C6 -82°; C7-C8-C9-C10 -64°; C8-C9-C10-O11 -57°; C9-C10-O11-H28 -64°; N4 on C5 equatorial; C9 on C8 equatorial | 0.00 |
| 2 | C1-C2-N4-C5 179°; C2-N4-C5-C6 -81°; C7-C8-C9-C10 -63°; C8-C9-C10-O11 -173°; C9-C10-O11-H28 -176°; N4 on C5 equatorial; C9 on C8 equatorial | 0.41 |
| 3 | C1-C2-N4-C5 -177°; C2-N4-C5-C6 -158°; C7-C8-C9-C10 -64°; C8-C9-C10-O11 -172°; C9-C10-O11-H28 -62°; N4 on C5 equatorial; C9 on C8 equatorial | 0.57 |
| 4 | C1-C2-N4-C5 -179°; C2-N4-C5-C6 -153°; C7-C8-C9-C10 -169°; C8-C9-C10-O11 -73°; C9-C10-O11-H28 -63°; N4 on C5 equatorial; C9 on C8 equatorial | 1.13 |
| 5 | C1-C2-N4-C5 179°; C2-N4-C5-C6 -78°; C7-C8-C9-C10 47°; C8-C9-C10-O11 62°; C9-C10-O11-H28 178°; N4 on C5 equatorial; C9 on C8 equatorial | 1.34 |

CC(=O)N[C@@H]1CC[C@H](CO)CC1:

| conformer | shape | energy above the lowest (kcal/mol) |
| --- | --- | --- |
| 1 | C1-C2-N4-C5 -178°; C2-N4-C5-C6 -159°; C7-C8-C9-O10 175°; C8-C9-O10-H25 180°; N4 on C5 axial; C9 on C8 equatorial | 0.00 |
| 2 | C1-C2-N4-C5 177°; C2-N4-C5-C6 -78°; C7-C8-C9-O10 178°; C8-C9-O10-H25 -64°; N4 on C5 equatorial; C9 on C8 axial | 0.29 |
| 3 | C1-C2-N4-C5 -176°; C2-N4-C5-C6 -159°; C7-C8-C9-O10 173°; C8-C9-O10-H25 67°; N4 on C5 equatorial; C9 on C8 axial | 0.87 |
| 4 | C1-C2-N4-C5 178°; C2-N4-C5-C6 63°; C7-C8-C9-O10 176°; C8-C9-O10-H25 -62°; N4 on C5 equatorial; C9 on C8 axial | 1.88 |
| 5 | C1-C2-N4-C5 -12°; C2-N4-C5-C6 -84°; C7-C8-C9-O10 60°; C8-C9-O10-H25 67°; N4 on C5 axial; C9 on C8 equatorial | 2.71 |

CC(=O)N[C@@H]1CC[C@@H](CO)CC1:

| conformer | shape | energy above the lowest (kcal/mol) |
| --- | --- | --- |
| 1 | C1-C2-N4-C5 176°; C2-N4-C5-C6 -80°; C7-C8-C9-O10 -62°; C8-C9-O10-H25 178°; N4 on C5 equatorial; C9 on C8 equatorial | 0.00 |
| 2 | C1-C2-N4-C5 -177°; C2-N4-C5-C6 -159°; C7-C8-C9-O10 -59°; C8-C9-O10-H25 -67°; N4 on C5 equatorial; C9 on C8 equatorial | 0.03 |
| 3 | C1-C2-N4-C5 177°; C2-N4-C5-C6 -78°; C7-C8-C9-O10 64°; C8-C9-O10-H25 -70°; N4 on C5 equatorial; C9 on C8 equatorial | 0.32 |
| 4 | C1-C2-N4-C5 -176°; C2-N4-C5-C6 63°; C7-C8-C9-O10 -61°; C8-C9-O10-H25 -179°; N4 on C5 equatorial; C9 on C8 equatorial | 1.77 |
| 5 | C1-C2-N4-C5 180°; C2-N4-C5-C6 64°; C7-C8-C9-O10 61°; C8-C9-O10-H25 72°; N4 on C5 equatorial; C9 on C8 equatorial | 2.01 |